Calculated reaction enthalpies from bond strengths (gas phase, 298.15 K, bond dissociation enthalpies in kJ/mol, ±2 kJ/mol)

COCc1nnns1 + hydrogen chloride (Cl) -> Clc1nnns1 + dimethyl ether (COC); broken C-C in COCc1nnns1 436.3, Cl-H in hydrogen chloride (Cl) 431.1; formed C-Cl in Clc1nnns1 394.2, C-H in dimethyl ether (COC) 402.0; ΔH 867.4 - 796.2 = 71.2 kJ/mol

COCn1cncc1[Si](C)(C)CC(F)(F)F + methane (C) -> COCn1cncc1[Si](C)(C)C + CC(F)(F)F; broken Si-C in COCn1cncc1[Si](C)(C)CC(F)(F)F 394.6, C-H in methane (C) 438.0; formed Si-C in COCn1cncc1[Si](C)(C)C 384.6, C-H in CC(F)(F)F 444.0; ΔH 832.6 - 828.6 = 4.0 kJ/mol